Bond strengths of C=CC1CC(S)CO1 (computed, gas phase, 298.15 K, machine-learned potential, ±1.9 kJ/mol):

bond: radicals formed; bond dissociation enthalpy (kJ/mol)
C-H: [CH]=CC1CC(S)CO1 + hydrogen atom ([H]); 467.3
C-H: C=[C]C1CC(S)CO1 + hydrogen atom ([H]); 455.5
C-H: C=CC1[CH]C(S)CO1 + hydrogen atom ([H]); 408.3
C-C: vinyl radical ([CH]=C) + SC1C[CH]OC1; 400.7
C-H: C=CC1C[C](S)CO1 + hydrogen atom ([H]); 388.9
C-H: C=CC1CC(S)[CH]O1 + hydrogen atom ([H]); 385.3
S-H: C=CC1CC([S])CO1 + hydrogen atom ([H]); 366.8
C-H: C=C[C]1CC(S)CO1 + hydrogen atom ([H]); 327.3
C-S: C=CC1C[CH]CO1 + sulfanyl radical ([SH]); 304.2